Computed conformers (gas phase, atoms numbered as in the SMILES, hydrogens last, ±0.4 kJ/mol):

CC(=O)N[C@@]1(C)S[C@@H](N(C)C)[C@@H](CN)[C@](Cl)(NP(C)C)[C@@H]1C(=O)O:

conformer: shape | energy above the lowest (kJ/mol)
1: C1-C2-N4-C5 169°; C2-N4-C5-C6 47°; S7-C8-N9-C10 168°; C8-C12-C13-N14 -138°; C12-C13-N14-H42 -57°; N4 on C5 equatorial; C6 on C5 axial; N9 on C8 equatorial; C13 on C12 axial; Cl16 on C15 equatorial; N17 on C15 axial; C22 on C21 equatorial | 0.00
2: C1-C2-N4-C5 170°; C2-N4-C5-C6 47°; S7-C8-N9-C10 65°; C8-C12-C13-N14 -119°; C12-C13-N14-H42 177°; N4 on C5 equatorial; C6 on C5 axial; N9 on C8 equatorial; C13 on C12 axial; Cl16 on C15 equatorial; N17 on C15 axial; C22 on C21 equatorial | 9.56
3: C1-C2-N4-C5 -174°; C2-N4-C5-C6 175°; S7-C8-N9-C10 -51°; C8-C12-C13-N14 -83°; C12-C13-N14-H42 -62°; N4 on C5 equatorial; C6 on C5 axial; N9 on C8 equatorial; C13 on C12 axial; Cl16 on C15 equatorial; N17 on C15 axial; C22 on C21 equatorial | 28.35
4: C1-C2-N4-C5 180°; C2-N4-C5-C6 -59°; S7-C8-N9-C10 36°; C8-C12-C13-N14 -94°; C12-C13-N14-H42 58°; N4 on C5 equatorial; C6 on C5 axial; N9 on C8 equatorial; C13 on C12 axial; Cl16 on C15 equatorial; N17 on C15 axial; C22 on C21 equatorial; hydrogen bond N4-H···O23 2.06 Å | 32.58
5: C1-C2-N4-C5 174°; C2-N4-C5-C6 69°; S7-C8-N9-C10 -173°; C8-C12-C13-N14 40°; C12-C13-N14-H42 -60°; hydrogen bond O24-H···O3 1.83 Å | 32.69

CC(=O)N[C@@]1(C)S[C@@H](N(C)C)[C@@H](CN)[C@](Cl)(NP(C)C)[C@H]1C(=O)O:

1: C1-C2-N4-C5 176°; C2-N4-C5-C6 58°; S7-C8-N9-C10 -166°; C8-C12-C13-N14 -86°; C12-C13-N14-H42 59°; N4 on C5 equatorial; C6 on C5 axial; N9 on C8 equatorial; C13 on C12 axial; Cl16 on C15 equatorial; N17 on C15 axial; C22 on C21 axial | 0.00
2: C1-C2-N4-C5 -179°; C2-N4-C5-C6 63°; S7-C8-N9-C10 -89°; C8-C12-C13-N14 -91°; C12-C13-N14-H42 59°; N4 on C5 equatorial; C6 on C5 axial; N9 on C8 equatorial; C13 on C12 axial; Cl16 on C15 equatorial; N17 on C15 axial; C22 on C21 axial; hydrogen bond O24-H···O3 2.11 Å | 1.10
3: C1-C2-N4-C5 -180°; C2-N4-C5-C6 63°; S7-C8-N9-C10 58°; C8-C12-C13-N14 -98°; C12-C13-N14-H42 172°; N4 on C5 equatorial; C6 on C5 axial; N9 on C8 equatorial; C13 on C12 axial; Cl16 on C15 equatorial; N17 on C15 axial; C22 on C21 axial; hydrogen bond O24-H···O3 2.12 Å | 7.28
4: C1-C2-N4-C5 172°; C2-N4-C5-C6 46°; S7-C8-N9-C10 -83°; C8-C12-C13-N14 -73°; C12-C13-N14-H42 -78°; hydrogen bond N14-H···N9 2.26 Å | 15.13

CC(=O)N[C@@]1(C)S[C@@H](N(C)C)[C@H](CN)[C@@](Cl)(NP(C)C)[C@H]1C(=O)O:

1: C1-C2-N4-C5 169°; C2-N4-C5-C6 61°; S7-C8-N9-C10 -75°; C8-C12-C13-N14 89°; C12-C13-N14-H42 56°; N4 on C5 equatorial; C6 on C5 axial; N9 on C8 equatorial; C13 on C12 equatorial; Cl16 on C15 axial; N17 on C15 equatorial; C22 on C21 axial | 0.00
2: C1-C2-N4-C5 170°; C2-N4-C5-C6 60°; S7-C8-N9-C10 59°; C8-C12-C13-N14 112°; C12-C13-N14-H42 68°; N4 on C5 equatorial; C6 on C5 axial; N9 on C8 equatorial; C13 on C12 equatorial; Cl16 on C15 axial; N17 on C15 equatorial; C22 on C21 axial | 4.86
3: C1-C2-N4-C5 -178°; C2-N4-C5-C6 39°; S7-C8-N9-C10 87°; C8-C12-C13-N14 -64°; C12-C13-N14-H42 157° | 10.53
4: C1-C2-N4-C5 164°; C2-N4-C5-C6 41°; S7-C8-N9-C10 -74°; C8-C12-C13-N14 -68°; C12-C13-N14-H42 156° | 18.70
5: C1-C2-N4-C5 179°; C2-N4-C5-C6 -65°; S7-C8-N9-C10 58°; C8-C12-C13-N14 67°; C12-C13-N14-H42 80°; hydrogen bond N4-H···O23 1.97 Å; hydrogen bond N14-H···N9 2.20 Å | 22.49